Calculated conformers (isolated molecules, atoms numbered as in the SMILES, hydrogens last, ±0.4 kJ/mol):

**CC(C)[C@@H](N)CCCO**

conformer: shape | ΔE (kJ/mol)
1: C1-C2-C4-N5 -64°; C2-C4-N5-H18 63°; C2-C4-C6-C7 154°; C4-C6-C7-C8 72°; C6-C7-C8-O9 -74°; hydrogen bond O9-H···N5 1.86 Å | 0.00
2: C1-C2-C4-N5 165°; C2-C4-N5-H18 66°; C2-C4-C6-C7 154°; C4-C6-C7-C8 70°; C6-C7-C8-O9 -73°; hydrogen bond O9-H···N5 1.87 Å | 1.40
3: C1-C2-C4-N5 57°; C2-C4-N5-H18 176°; C2-C4-C6-C7 -82°; C4-C6-C7-C8 53°; C6-C7-C8-O9 -82°; hydrogen bond O9-H···N5 1.94 Å | 13.35
4: C1-C2-C4-N5 -63°; C2-C4-N5-H18 178°; C2-C4-C6-C7 169°; C4-C6-C7-C8 -175°; C6-C7-C8-O9 -179° | 16.82
5: C1-C2-C4-N5 60°; C2-C4-N5-H18 -64°; C2-C4-C6-C7 -62°; C4-C6-C7-C8 -180°; C6-C7-C8-O9 -64° | 18.16

**CC(C)[C@@H](N)CO**

1: C1-C2-C4-N5 -178°; C2-C4-N5-H16 -73°; C2-C4-C6-O7 -178°; C4-C6-O7-H20 38°; hydrogen bond O7-H···N5 2.12 Å | 0.00
2: C1-C2-C4-N5 62°; C2-C4-N5-H16 -171°; C2-C4-C6-O7 -60°; C4-C6-O7-H20 -43°; hydrogen bond O7-H···N5 2.27 Å | 2.00
3: C1-C2-C4-N5 173°; C2-C4-N5-H16 -161°; C2-C4-C6-O7 -73°; C4-C6-O7-H20 -35°; hydrogen bond O7-H···N5 2.15 Å | 7.23
4: C1-C2-C4-N5 59°; C2-C4-N5-H16 -72°; C2-C4-C6-O7 -179°; C4-C6-O7-H20 174° | 7.62
5: C1-C2-C4-N5 58°; C2-C4-N5-H16 -74°; C2-C4-C6-O7 -178°; C4-C6-O7-H20 -71° | 8.47

**CC(C)[C@@H](N)Cc1ccc(Cl)cc1**

1: C1-C2-C4-N5 57°; C2-C4-N5-H22 -67°; C2-C4-C6-C7 179°; C4-C6-C7-C8 104° | 0.00
2: C1-C2-C4-N5 -60°; C2-C4-N5-H22 -64°; C2-C4-C6-C7 61°; C4-C6-C7-C8 71° | 3.18
3: C1-C2-C4-N5 -177°; C2-C4-N5-H22 64°; C2-C4-C6-C7 -179°; C4-C6-C7-C8 104° | 3.28
4: C1-C2-C4-N5 53°; C2-C4-N5-H22 55°; C2-C4-C6-C7 -66°; C4-C6-C7-C8 95° | 3.30
5: C1-C2-C4-N5 165°; C2-C4-N5-H22 56°; C2-C4-C6-C7 159°; C4-C6-C7-C8 84° | 7.69